Conformers (calculated, gas phase, atoms numbered as in the SMILES, hydrogens last, machine-learned potential, ±0.4 kJ/mol)

CCC(=S)Cc1ccc(C#N)cc1

conformer  shape                                                 relative energy (kJ/mol)
1          C1-C2-C3-S4 97°; C2-C3-C5-C6 -75°; C3-C5-C6-C7 109°   0.0
2          C1-C2-C3-S4 73°; C2-C3-C5-C6 64°; C3-C5-C6-C7 73°     0.3
3          C1-C2-C3-S4 -58°; C2-C3-C5-C6 68°; C3-C5-C6-C7 -109°  3.2

C=C(C)[C@@H]1C=CCC[C@@H]1c1ccc(N)cc1

conformer  shape                                                       relative energy (kJ/mol)
1          C1-C2-C4-C5 36°; C8-C9-C10-C11 -35°; C12-C13-N14-H32 155°   0.0
2          C1-C2-C4-C5 36°; C8-C9-C10-C11 -33°; C12-C13-N14-H32 -27°   0.0
3          C1-C2-C4-C5 8°; C8-C9-C10-C11 96°; C12-C13-N14-H32 -156°    5.2
4          C1-C2-C4-C5 -116°; C8-C9-C10-C11 161°; C12-C13-N14-H32 28°  6.6

CCO[C@@H]1C[C@@H](NO)N(C(C)(C)C/C=C\c2ccncc2)C1

conformer  shape                                                                                                                       relative energy (kJ/mol)
1          C1-C2-O3-C4 -179°; C2-O3-C4-C5 -74°; C5-C6-N7-O8 71°; C6-N7-O8-H33 45°; C6-N9-C10-C11 -66°; hydrogen bond O8-H···N9 2.11 Å  0.0
2          C1-C2-O3-C4 175°; C2-O3-C4-C5 -175°; C5-C6-N7-O8 -55°; C6-N7-O8-H33 -124°; C6-N9-C10-C11 177°                               3.1
3          C1-C2-O3-C4 176°; C2-O3-C4-C5 -175°; C5-C6-N7-O8 -87°; C6-N7-O8-H33 126°; C6-N9-C10-C11 47°                                 3.4
4          C1-C2-O3-C4 -78°; C2-O3-C4-C5 -78°; C5-C6-N7-O8 71°; C6-N7-O8-H33 44°; C6-N9-C10-C11 56°; hydrogen bond O8-H···N9 2.10 Å    3.5
5          C1-C2-O3-C4 -69°; C2-O3-C4-C5 -145°; C5-C6-N7-O8 -57°; C6-N7-O8-H33 -127°; C6-N9-C10-C11 -60°                               4.4